**Bond strengths of CS[SiH2]OCCF, computed (gas phase, 298.15 K, ±0.4 kcal/mol)**

bond: radicals formed | bond dissociation enthalpy (kcal/mol)
- C-S: [CH3] + FCCO[SiH2][S] | 74.2
- C-C: [CH2]O[SiH2]SC + [CH2]F | 90.0
- S-Si: C[S] + FCCO[SiH2] | 90.1
- Si-H: CS[SiH]OCCF + [H] | 92.8
- C-H: CS[SiH2]O[CH]CF + [H] | 95.5
- C-O: CS[SiH2][O] + [CH2]CF | 95.8
- C-H: [CH2]S[SiH2]OCCF + [H] | 96.1
- C-H: CS[SiH2]OC[CH]F + [H] | 101.2
- C-F: [CH2]CO[SiH2]SC + [F] | 113.7
- O-Si: CS[SiH2] + [O]CCF | 116.1